**Conformers (calculated, gas phase, atoms numbered as in the SMILES, hydrogens last, from a machine-learned potential, ±0.1 kcal/mol)**

C[Si](C)(C)[C@H]1O[C@@H](S(C)(=O)=O)C[C@H]1C(=O)O

| conformer | shape | ΔE (kcal/mol) |
| --- | --- | --- |
| 1 | C1-Si2-C5-O6 82°; O6-C7-S8-C9 -48°; C12-C13-C14-O15 133°; C13-C14-O16-H34 178° | 0.00 |
| 2 | C1-Si2-C5-O6 142°; O6-C7-S8-C9 -52°; C12-C13-C14-O15 153°; C13-C14-O16-H34 -177° | 1.03 |
| 3 | C1-Si2-C5-O6 167°; O6-C7-S8-C9 -53°; C12-C13-C14-O15 23°; C13-C14-O16-H34 -178° | 1.11 |
| 4 | C1-Si2-C5-O6 -60°; O6-C7-S8-C9 50°; C12-C13-C14-O15 -151°; C13-C14-O16-H34 177° | 2.34 |

C[Si](C)(C)[C@H]1O[C@@H](S(C)(=O)=O)C[C@@H]1C(=O)O

| conformer | shape | ΔE (kcal/mol) |
| --- | --- | --- |
| 1 | C1-Si2-C5-O6 -178°; O6-C7-S8-C9 -53°; C12-C13-C14-O15 -60°; C13-C14-O16-H34 -179° | 0.00 |
| 2 | C1-Si2-C5-O6 152°; O6-C7-S8-C9 -57°; C12-C13-C14-O15 -17°; C13-C14-O16-H34 177° | 1.31 |
| 3 | C1-Si2-C5-O6 44°; O6-C7-S8-C9 -55°; C12-C13-C14-O15 136°; C13-C14-O16-H34 -178° | 2.81 |
| 4 | C1-Si2-C5-O6 65°; O6-C7-S8-C9 -52°; C12-C13-C14-O15 -80°; C13-C14-O16-H34 2° | 4.34 |